## Tautomeric equilibria (computed, isolated molecules, 298.15 K, ±1.5 kJ/mol)

| tautomer A | tautomer B | ΔH (A to B) (kJ/mol) | ΔG (A to B) (kJ/mol) | B at equilibrium (%) |
| --- | --- | --- | --- | --- |
| CC(N=O)[N+](=O)[O-] | CC(=NO)[N+](=O)[O-] | -62 | -60 | >99 |
| CC(N=O)=[N+]([O-])O | CC(=NO)[N+](=O)[O-] | -69 | -71 | >99 |
| C#CCC([SiH3])N=O | C#CCC([SiH3])=NO | -65 | -64 | >99 |
| CC(O)=CN=C(N)O | CC(=O)CNC(N)=O | -81 | -85 | >99 |
| C=C(O)CNC(N)=O | CC(=O)CNC(N)=O | -55 | -61 | >99 |
| CC(O)=CNC(=N)O | CC(=O)CNC(N)=O | -113 | -117 | >99 |
| C=C(O)CNC(=N)O | CC(=O)CNC(N)=O | -108 | -115 | >99 |
| N#Cc1cc(=N)[nH][nH]1 | N#Cc1cc(N)n[nH]1 | -100 | -102 | >99 |
| N#CC1=NNC(=N)C1 | N#Cc1cc(N)n[nH]1 | -66 | -64 | >99 |
| N#Cc1cc(N)[nH]n1 | N#Cc1cc(N)n[nH]1 | -6 | -5 | 89 |
| N#CC1=NN=C(N)C1 | N#Cc1cc(N)n[nH]1 | -65 | -64 | >99 |
| C=CC(OC=N)C(=N)O | C=CC(OC=N)C(N)=O | -48 | -50 | >99 |
| C=CC(OC=N)=C(N)O | C=CC(OC=N)C(N)=O | -70 | -73 | >99 |
| CC(O)=CCOO | CC(=O)CCOO | -38 | -38 | >99 |
| C=C(O)CCOO | CC(=O)CCOO | -49 | -51 | >99 |